# Calculated reaction energies (isolated molecules, 298.15 K, from a machine-learned potential, ±0.9 kcal/mol)

reaction: heat of reaction (kcal/mol) | ΔG (kcal/mol)
- CC(C)(C)C1CCC(Cc2ccccc2)C1 + chlorine, ClCl = CC(C)(C)C1CCC(Cc2ccccc2Cl)C1 + hydrogen chloride, Cl: -30.2 | -29.2
- CC(C)(C)C1CCC(Cc2ccccc2)C1 + chlorine, ClCl = CC(C)(C)C1CCC(Cl)(Cc2ccccc2)C1 + hydrogen chloride, Cl: -34.2 | -33.0
- CC(C)(C)C1CCC(Cc2ccccc2)C1 + nitric acid, O[N+](=O)[O-] = CC(C)(C)C1CCC(Cc2ccc([N+](=O)[O-])cc2)C1 + water, O: -31.3 | -29.6
- CC(C)(C)C1CCC(Cc2ccccc2)C1 + chlorine, ClCl = CC(C)(C)C1CCC(Cc2ccccc2)C1Cl + hydrogen chloride, Cl: -32.6 | -31.3
- CC(C)(C)C1CCC(Cc2ccccc2)C1 + nitric acid, O[N+](=O)[O-] = CC(C)(C)C1CCC(Cc2cccc([N+](=O)[O-])c2)C1 + water, O: -31.0 | -29.6
- CC(C)(C)C1CCC(Cc2ccccc2)C1 + methane, C = CC1CCC(C(C)(C)C)C1 + toluene, Cc1ccccc1: 3.5 | 0.1
- CC(C)(C)C1CCC(Cc2ccccc2)C1 + chlorine, ClCl = CC(C)(C)C1CCC(Cc2ccc(Cl)cc2)C1 + hydrogen chloride, Cl: -29.6 | -28.8